## Heats of reaction (computed, gas phase, 298.15 K, machine-learned potential, ±0.9 kcal/mol)

| reaction | type | heat of reaction (kcal/mol) | Gibbs energy of reaction (kcal/mol) |
| --- | --- | --- | --- |
| CN(C)CNC(=O)NCc1ccccc1 + methane (C) -> CNC(=O)NCN(C)C + toluene (Cc1ccccc1) | exchange of groups with methane | 5.5 | 1.5 |
| CN(C)CNC(=O)NCc1ccccc1 + chlorine (ClCl) -> CN(C)CNC(=O)NCc1cccc(Cl)c1 + hydrogen chloride (Cl) | chlorination of the aromatic ring | -29.8 | -29.0 |